Calculated tautomeric equilibria (isolated molecules, 298.15 K, from a machine-learned potential, ±0.4 kcal/mol)

tautomer A: tautomer B | ΔH (A to B) (kcal/mol) | ΔG (A to B) (kcal/mol)
O=C1COC(C(=O)O)=N1: O=C(O)c1nc(O)co1 | 3.0 | 3.1